# Calculated effects of one substituent (gas phase)

## Length of the C-C bond

substituent: molecule; length of the C-C bond (Å)
trifluoromethyl: O=C(CCO)NCC(F)(F)F; 1.512
fluoro: O=C(CCO)NCF; 1.512
acetamido: CC(=O)NCNC(=O)CCO; 1.512
hydroxymethyl: O=C(CCO)NCCO; 1.514
hydroxy: O=C(CCO)NCO; 1.514
cyano: N#CCNC(=O)CCO; 1.512
carboxy: O=C(O)CNC(=O)CCO; 1.512
methoxy: COCNC(=O)CCO; 1.515

## Length of the C-N bond

substituent: molecule; length of the C-N bond (Å)
dimethylamino: CN(C)CNS(=O)(=O)c1cccc(S(C)(=O)=O)c1; 1.479
hydroxymethyl: CS(=O)(=O)c1cccc(S(=O)(=O)NCCO)c1; 1.460
H: CNS(=O)(=O)c1cccc(S(C)(=O)=O)c1; 1.460
chloro: CS(=O)(=O)c1cccc(S(=O)(=O)NCCl)c1; 1.417
carbamoyl: CS(=O)(=O)c1cccc(S(=O)(=O)NCC(N)=O)c1; 1.456
isopropyl: CC(C)CNS(=O)(=O)c1cccc(S(C)(=O)=O)c1; 1.463
bromo: CS(=O)(=O)c1cccc(S(=O)(=O)NCBr)c1; 1.419
carboxy: CS(=O)(=O)c1cccc(S(=O)(=O)NCC(=O)O)c1; 1.458

## Length of the C=O bond

substituent: molecule; length of the C=O bond (Å)
fluoromethyl: NC(=O)CC(=O)CF; 1.213
carbamoyl: NC(=O)CC(=O)C(N)=O; 1.209
H: NC(=O)CC=O; 1.209
fluoro: NC(=O)CC(=O)F; 1.185
acetoxy: CC(=O)OC(=O)CC(N)=O; 1.194
chloro: NC(=O)CC(=O)Cl; 1.189
2-hydroxyethyl: NC(=O)CC(=O)CCO; 1.213
chloromethyl: NC(=O)CC(=O)CCl; 1.212